**Conformers, computed (gas phase, atoms numbered as in the SMILES, hydrogens last, ±0.004 eV)**

CC(C)c1ccnc(N(C)C)c1

conformer: shape, ΔE (eV)
- 1: C1-C2-C4-C5 63°; N7-C8-N9-C10 -166°, 0.000
- 2: C1-C2-C4-C5 127°; N7-C8-N9-C10 166°, 0.010

CC(=O)c1cc(B(O)O[C@](C)(F)CC#N)nnn1

- 1: C1-C2-C4-C5 177°; C5-C6-B7-O8 180°; C6-B7-O8-H23 -1°; C6-B7-O9-C10 178°; B7-O9-C10-C11 61°; hydrogen bond O8-H···N16 2.25 Å, 0.000
- 2: C1-C2-C4-C5 -176°; C5-C6-B7-O8 178°; C6-B7-O8-H23 -1°; C6-B7-O9-C10 174°; B7-O9-C10-C11 66°; hydrogen bond O8-H···N16 2.25 Å, 0.036
- 3: C1-C2-C4-C5 -180°; C5-C6-B7-O8 6°; C6-B7-O8-H23 -173°; C6-B7-O9-C10 -168°; B7-O9-C10-C11 75°, 0.162
- 4: C1-C2-C4-C5 180°; C5-C6-B7-O8 -40°; C6-B7-O8-H23 179°; C6-B7-O9-C10 -6°; B7-O9-C10-C11 86°, 0.202
- 5: C1-C2-C4-C5 -178°; C5-C6-B7-O8 -56°; C6-B7-O8-H23 -4°; C6-B7-O9-C10 -4°; B7-O9-C10-C11 87°, 0.312

CC(=O)NCC#CCF

- 1: C1-C2-N4-C5 179°; C2-N4-C5-C6 158°, 0.000
- 2: C1-C2-N4-C5 172°; C2-N4-C5-C6 -104°, 0.002
- 3: C1-C2-N4-C5 -176°; C2-N4-C5-C6 -180°, 0.003
- 4: C1-C2-N4-C5 -174°; C2-N4-C5-C6 128°, 0.020
- 5: C1-C2-N4-C5 -17°; C2-N4-C5-C6 -71°, 0.107

17
CC(=O)NCC#CCF conformer 1, 0.000 eV
C -2.7543 1.7553 -0.5229
C -1.3557 1.5208 -1.0338
O -0.8295 2.2495 -1.8559
N -0.7097 0.4440 -0.5150
C 0.6296 0.1085 -0.9574
C 1.3110 -0.7154 0.0355
C 1.8512 -1.4145 0.8556
C 2.5268 -2.2383 1.8494
F 2.1883 -3.5726 1.6970
H -3.0552 1.0445 0.2434
H -2.8091 2.7643 -0.1220
H -3.4425 1.6922 -1.3625
H -1.1763 -0.1697 0.1259
H 1.1709 1.0390 -1.1217
H 0.6060 -0.4168 -1.9142
H 3.6068 -2.1542 1.7429
H 2.2417 -1.9367 2.8557

17
CC(=O)NCC#CCF conformer 2, 0.002 eV
C -2.9328 1.0307 -0.1597
C -1.7524 0.5212 -0.9470
O -1.8702 -0.2947 -1.8411
N -0.5440 1.0464 -0.5883
C 0.6876 0.5200 -1.1379
C 1.4148 -0.3211 -0.1845
C 2.0008 -0.9913 0.6284
C 2.7051 -1.8262 1.5927
F 3.0984 -1.0818 2.6936
H -3.2794 0.2317 0.4932
H -2.6965 1.9046 0.4433
H -3.7351 1.2703 -0.8513
H -0.4928 1.6043 0.2445
H 0.4074 -0.0675 -2.0108
H 1.3272 1.3375 -1.4682
H 3.5998 -2.2550 1.1448
H 2.0619 -2.6290 1.9484

17
CC(=O)NCC#CCF conformer 3, 0.003 eV
C 1.0788 1.5282 2.7514
C 1.5445 0.7864 1.5247
O 2.7172 0.5336 1.3118
N 0.5698 0.3930 0.6650
C 0.9159 -0.3998 -0.5001
C -0.2757 -0.7069 -1.2830
C -1.2670 -0.9689 -1.9167
C -2.4548 -1.2827 -2.7004
F -3.0032 -2.4896 -2.3012
H 1.1019 0.8440 3.5980
H 0.0718 1.9267 2.6486
H 1.7749 2.3367 2.9528
H -0.3971 0.5540 0.8758
H 1.6360 0.1470 -1.1089
H 1.4061 -1.3245 -0.1917
H -3.2142 -0.5137 -2.5696
H -2.2048 -1.3635 -3.7567

17
CC(=O)NCC#CCF conformer 4, 0.020 eV
C 1.0538 -1.1909 2.7819
C 0.5816 0.0730 2.1092
O 0.9898 1.1734 2.4310
N -0.3277 -0.1056 1.1099
C -0.7773 1.0053 0.2969
C -0.6440 0.7160 -1.1311
C -0.5429 0.4531 -2.3033
C -0.4242 0.1663 -3.7281
F 0.7062 -0.5911 -3.9838
H 2.0731 -1.3921 2.4574
H 0.4324 -2.0532 2.5506
H 1.0687 -1.0280 3.8555
H -0.5797 -1.0371 0.8358
H -1.8165 1.2538 0.5178
H -0.1657 1.8607 0.5789
H -1.2863 -0.3954 -4.0833
H -0.3412 1.0918 -4.2953

C/C(=C/[S@](C)=O)CC#N

- 1: C2-C3-S4-C5 97°; C1-C2-C7-C8 77°, 0.000
- 2: C2-C3-S4-C5 124°; C1-C2-C7-C8 -53°, 0.009
- 3: C2-C3-S4-C5 -117°; C1-C2-C7-C8 -71°, 0.017

18
C/C(=C/[S@](C)=O)CC#N conformer 1, 0.000 eV
C -1.4576 0.1629 1.8164
C -0.8377 0.1355 0.4525
C -0.5720 -1.0200 -0.1624
S 0.0891 -1.2792 -1.7958
C 1.7978 -1.4872 -1.2704
O 0.0445 -0.0241 -2.5842
C -0.5025 1.4925 -0.1282
C 0.7123 2.0077 0.5067
N 1.6820 2.3714 1.0215
H -0.8144 0.7098 2.5079
H -2.4154 0.6851 1.7831
H -1.6191 -0.8386 2.2071
H -0.8218 -1.9594 0.3193
H 2.3761 -1.6951 -2.1672
H 2.1283 -0.5620 -0.8027
H 1.8629 -2.3220 -0.5752
H -1.3155 2.1910 0.0740
H -0.3369 1.4315 -1.2024

18
C/C(=C/[S@](C)=O)CC#N conformer 2, 0.009 eV
C 0.3664 -1.8669 -1.1224
C -0.1098 -0.5911 -0.4929
C 0.7439 0.4139 -0.2749
S 0.4183 2.0424 0.3496
C 1.5854 1.9386 1.7147
O -0.9311 2.1112 0.9586
C -1.5756 -0.5583 -0.1202
C -2.4177 -0.9118 -1.2651
N -3.0634 -1.2038 -2.1786
H 0.1428 -2.7147 -0.4726
H -0.1536 -2.0404 -2.0651
H 1.4367 -1.8438 -1.3106
H 1.7810 0.3106 -0.5779
H 1.5360 2.8937 2.2314
H 2.5883 1.7745 1.3255
H 1.2784 1.1293 2.3729
H -1.7585 -1.2980 0.6624
H -1.8674 0.4148 0.2651

18
C/C(=C/[S@](C)=O)CC#N conformer 3, 0.017 eV
C 0.7041 -1.5783 1.5271
C 0.5455 -0.3547 0.6793
C 0.5256 -0.4171 -0.6544
S 0.3896 0.9872 -1.7290
C -1.1848 0.5061 -2.4474
O 1.4110 0.8077 -2.7851
C 0.3883 0.9447 1.4367
C -0.9199 1.0042 2.0937
N -1.9631 1.0208 2.5917
H 1.6032 -1.4976 2.1403
H -0.1440 -1.6824 2.2057
H 0.7762 -2.4751 0.9179
H 0.6668 -1.3547 -1.1826
H -1.4143 1.2376 -3.2184
H -1.9499 0.5127 -1.6732
H -1.0765 -0.4829 -2.8883
H 1.1578 1.0158 2.2070
H 0.4844 1.8062 0.7789

C/C(=C\[S@](C)=O)CC#N

- 1: C2-C3-S4-C5 124°; C1-C2-C7-C8 -178°, 0.000
- 2: C2-C3-S4-C5 -118°; C1-C2-C7-C8 59°, 0.015
- 3: C2-C3-S4-C5 169°; C1-C2-C7-C8 179°, 0.035
- 4: C2-C3-S4-C5 -117°; C1-C2-C7-C8 -54°, 0.042

18
C/C(=C\[S@](C)=O)CC#N conformer 1, 0.000 eV
C 0.7404 -1.6705 -0.8618
C 0.3286 -0.2317 -0.7802
C -0.6116 0.2931 0.0098
S -1.7157 -0.5490 1.1141
C -1.2324 0.3903 2.5710
O -1.2820 -1.9441 1.3502
C 1.1046 0.6538 -1.7349
C 0.7743 2.0729 -1.6479
N 0.4914 3.1890 -1.5476
H 0.6695 -2.0117 -1.8964
H 1.7863 -1.7694 -0.5650
H 0.1356 -2.3039 -0.2249
H -0.8429 1.3526 -0.0369
H -0.1827 0.1931 2.7746
H -1.8558 0.0331 3.3866
H -1.4101 1.4498 2.3980
H 0.9283 0.3163 -2.7584
H 2.1741 0.5360 -1.5504

18
C/C(=C\[S@](C)=O)CC#N conformer 2, 0.015 eV
C -0.9615 -0.9909 1.2388
C -0.1657 -0.8081 -0.0157
C 0.8252 0.0712 -0.1828
S 1.4599 1.1193 1.1012
C 1.0272 2.6650 0.2931
O 2.9348 1.0076 1.0287
C -0.5381 -1.7180 -1.1652
C -1.9416 -1.5508 -1.5516
N -3.0527 -1.4003 -1.8328
H -2.0064 -0.7332 1.0607
H -0.9375 -2.0376 1.5456
H -0.5846 -0.3782 2.0520
H 1.3828 0.1480 -1.1111
H 1.4114 3.4648 0.9213
H -0.0553 2.7355 0.2036
H 1.5068 2.6921 -0.6835
H -0.3948 -2.7592 -0.8691
H 0.0900 -1.5272 -2.0332

18
C/C(=C\[S@](C)=O)CC#N conformer 3, 0.035 eV
C -1.5011 0.9797 -1.1419
C -0.3227 0.8547 -0.2261
C 0.0862 -0.2800 0.3452
S -0.7553 -1.8245 0.0421
C 0.5100 -2.8455 0.8024
O -0.7208 -2.1002 -1.4145
C 0.4159 2.1558 -0.0095
C 1.5571 2.0514 0.8950
N 2.4528 1.9430 1.6172
H -1.1628 1.1769 -2.1601
H -2.1228 1.8206 -0.8318
H -2.1056 0.0789 -1.1691
H 0.9455 -0.3045 1.0042
H 0.1919 -3.8774 0.6832
H 0.5845 -2.5941 1.8591
H 1.4535 -2.6765 0.2877
H 0.7670 2.5381 -0.9703
H -0.2734 2.9035 0.3873

18
C/C(=C\[S@](C)=O)CC#N conformer 4, 0.042 eV
C 1.4982 0.8886 0.4603
C 0.4666 -0.1954 0.5081
C -0.4097 -0.4729 -0.4606
S -0.4642 0.3547 -2.0301
C -2.1011 1.0624 -1.7963
O -0.6132 -0.7067 -3.0506
C 0.4120 -0.9982 1.7901
C 1.7158 -1.5689 2.1384
N 2.7551 -1.9990 2.4042
H 2.4863 0.4697 0.6540
H 1.3037 1.6272 1.2402
H 1.5127 1.3936 -0.5005
H -1.1159 -1.2942 -0.3876
H -2.3580 1.5668 -2.7245
H -2.0751 1.7721 -0.9713
H -2.8039 0.2545 -1.6015
H 0.1062 -0.3504 2.6146
H -0.3154 -1.8041 1.7132

COCNC(=S)Nc1ccc(C)cc1

- 1: C1-O2-C3-N4 72°; O2-C3-N4-C5 -106°; C3-N4-C5-S6 -8°; N4-C5-N7-C8 -2°; C5-N7-C8-C9 126°, 0.000
- 2: C1-O2-C3-N4 72°; O2-C3-N4-C5 -105°; C3-N4-C5-S6 -10°; N4-C5-N7-C8 -4°; C5-N7-C8-C9 -55°, 0.002
- 3: C1-O2-C3-N4 -65°; O2-C3-N4-C5 -69°; C3-N4-C5-S6 -166°; N4-C5-N7-C8 179°; C5-N7-C8-C9 42°; hydrogen bond N7-H···O2 2.06 Å, 0.035
- 4: C1-O2-C3-N4 -177°; O2-C3-N4-C5 -174°; C3-N4-C5-S6 2°; N4-C5-N7-C8 1°; C5-N7-C8-C9 130°, 0.113
- 5: C1-O2-C3-N4 178°; O2-C3-N4-C5 -75°; C3-N4-C5-S6 -163°; N4-C5-N7-C8 -178°; C5-N7-C8-C9 44°; hydrogen bond N7-H···O2 2.08 Å, 0.115